Calculated positions (nm), a relaxed molecule. Atoms in no particular order

25
C11H11NOS
C 0.0806 -0.1710 0.1937
C -0.0244 0.0821 -0.0955
C 0.0990 -0.0885 0.2975
C 0.0845 0.2819 -0.1429
N 0.1934 0.1513 0.2717
C -0.0863 -0.0329 -0.0213
H 0.1588 -0.0412 0.0408
H -0.3573 -0.2025 -0.1599
C -0.2576 -0.1860 -0.1219
C 0.0693 0.2309 -0.2686
H 0.1008 0.2742 -0.3621
S -0.0105 0.0795 -0.2672
H 0.0731 -0.1180 0.3981
H 0.0368 -0.2682 0.2125
C 0.0306 0.1959 -0.0433
H -0.0964 -0.0013 0.0834
H -0.2927 0.0156 -0.0739
H 0.1325 0.3763 -0.1221
H 0.0339 0.2166 0.0627
H -0.1876 -0.2682 -0.1237
H 0.1815 -0.2142 0.0115
C 0.1124 -0.1397 0.0508
C -0.2223 -0.0669 -0.0745
O -0.0047 -0.1493 -0.0285
C 0.1525 0.0434 0.2826

Bonds of each atom but hydrogen, with their lengths:
C1: C3 0.1339, H14 0.1083, C22 0.1497
C2: C6 0.1502, S12 0.1723, C15 0.1367
C3: C1 0.1339, H13 0.1080, C25 0.1431
C4: C10 0.1365, C15 0.1422, H18 0.1079
N5: C25 0.1159
C6: C2 0.1502, H16 0.1098, C23 0.1499, O24 0.1423
C9: H8 0.1080, H20 0.1080, C23 0.1330
C10: C4 0.1365, H11 0.1077, S12 0.1711
S12: C2 0.1723, C10 0.1711
C15: C2 0.1367, C4 0.1422, H19 0.1081
C22: C1 0.1497, H7 0.1093, H21 0.1089, O24 0.1417
C23: C6 0.1499, C9 0.1330, H17 0.1085
O24: C6 0.1423, C22 0.1417
C25: C3 0.1431, N5 0.1159

Double bonds: C1=C3, C9=C23
Triple bond: N5#C25
Aromatic bonds: C2:S12, C2:C15, C4:C10, C4:C15, C10:S12

SMILES: C=C[C@@H](OC/C=C\C#N)c1cccs1

Atoms in the order of the SMILES: C9, C23, C6, O24, C22, C1, C3, C25, N5, C2, C15, C4, C10, S12